**Calculated proton affinities (isolated molecules, 298.15 K, ±0.02 eV)**

**CC(C)CC(CN)CO**

ion formed: atom | proton affinity (eV)
CC(C)CC(C[NH3+])CO: N | 9.968

**C#Cc1nnnc2c1CC(C(C(F)F)C(O)C#C)O2**

C#Cc1n[nH+]nc2c1CC(C(C(F)F)C(O)C#C)O2: N | 9.610
C#Cc1nn[nH+]c2c1CC(C(C(F)F)C(O)C#C)O2: N | 9.556
C#Cc1nnnc2c1CC(C(C(F)F)C([OH2+])C#C)O2: O | 8.252

**C#Cc1ccc(C=C)cn1**

C#Cc1ccc(C=C)c[nH+]1: N | 9.740

**CC(C)(C)C(=O)C(=O)CO**

CC(C)(C)C(=[OH+])C(=O)CO: O | 8.443
CC(C)(C)C(=O)C(=[OH+])CO: O | 8.291